## Calculated conformers (isolated molecules, atoms numbered as in the SMILES, hydrogens last, ±0.4 kJ/mol)

### N[C@]1([C@](O)(Cl)NCN2CC[C@@H]3CCCC[C@H]3NC2)SCCC[C@@H]1F

{"conformer": "1", "shape": "H25-N1-C2-C3 -179°; N1-C2-C3-O4 -65°; C2-C3-O4-H27 -48°; C2-C3-N6-C7 -177°; C3-N6-C7-N8 176°", "energy_above_the_lowest_kj_per_mol": 0.00}
{"conformer": "2", "shape": "H25-N1-C2-C3 49°; N1-C2-C3-O4 -62°; C2-C3-O4-H27 -57°; C2-C3-N6-C7 -176°; C3-N6-C7-N8 -174°", "energy_above_the_lowest_kj_per_mol": 2.75}
{"conformer": "3", "shape": "H25-N1-C2-C3 61°; N1-C2-C3-O4 70°; C2-C3-O4-H27 148°; C2-C3-N6-C7 179°; C3-N6-C7-N8 70°; hydrogen bond O4-H···N8 1.77 Å", "energy_above_the_lowest_kj_per_mol": 5.18}
{"conformer": "4", "shape": "H25-N1-C2-C3 -75°; N1-C2-C3-O4 63°; C2-C3-O4-H27 -53°; C2-C3-N6-C7 -171°; C3-N6-C7-N8 92°", "energy_above_the_lowest_kj_per_mol": 11.12}
{"conformer": "5", "shape": "H25-N1-C2-C3 62°; N1-C2-C3-O4 -61°; C2-C3-O4-H27 -60°; C2-C3-N6-C7 -177°; C3-N6-C7-N8 -104°", "energy_above_the_lowest_kj_per_mol": 27.16}

### N[C@]1([C@H](O)Cl)CCOC1

{"conformer": "1", "shape": "H10-N1-C2-C3 79°; N1-C2-C3-O4 51°; C2-C3-O4-H13 -38°; hydrogen bond O4-H···N1 2.12 Å", "energy_above_the_lowest_kj_per_mol": 0.00}
{"conformer": "2", "shape": "H10-N1-C2-C3 -166°; N1-C2-C3-O4 51°; C2-C3-O4-H13 -38°; hydrogen bond O4-H···N1 2.12 Å", "energy_above_the_lowest_kj_per_mol": 6.52}
{"conformer": "3", "shape": "H10-N1-C2-C3 66°; N1-C2-C3-O4 -177°; C2-C3-O4-H13 -35°; hydrogen bond O4-H···O8 1.94 Å", "energy_above_the_lowest_kj_per_mol": 7.12}
{"conformer": "4", "shape": "H10-N1-C2-C3 -59°; N1-C2-C3-O4 56°; C2-C3-O4-H13 179°", "energy_above_the_lowest_kj_per_mol": 10.99}

### N[C@]1([C@@H](O)Cl)CCOC1

{"conformer": "1", "shape": "H10-N1-C2-C3 -73°; N1-C2-C3-O4 -51°; C2-C3-O4-H13 36°; hydrogen bond O4-H···N1 2.11 Å", "energy_above_the_lowest_kj_per_mol": 0.00}
{"conformer": "2", "shape": "H10-N1-C2-C3 168°; N1-C2-C3-O4 -55°; C2-C3-O4-H13 40°; hydrogen bond O4-H···N1 2.17 Å", "energy_above_the_lowest_kj_per_mol": 5.15}
{"conformer": "3", "shape": "H10-N1-C2-C3 -66°; N1-C2-C3-O4 -58°; C2-C3-O4-H13 -179°", "energy_above_the_lowest_kj_per_mol": 11.26}

### N[C@]1(/C=C/c2onc3c2CCCC3)CCC[C@H](CO)O1

{"conformer": "1", "shape": "H21-N1-C2-C3 -48°; N1-C2-C3-C4 124°; C3-C4-C5-O6 2°; C16-C17-C18-O19 -55°; C17-C18-O19-H42 -64°; hydrogen bond O19-H···N1 1.90 Å", "energy_above_the_lowest_kj_per_mol": 0.00}
{"conformer": "2", "shape": "H21-N1-C2-C3 -66°; N1-C2-C3-C4 -20°; C3-C4-C5-O6 1°; C16-C17-C18-O19 178°; C17-C18-O19-H42 50°", "energy_above_the_lowest_kj_per_mol": 2.16}
{"conformer": "3", "shape": "H21-N1-C2-C3 -67°; N1-C2-C3-C4 -18°; C3-C4-C5-O6 3°; C16-C17-C18-O19 -172°; C17-C18-O19-H42 25°; N1 on C2 axial; C3 on C2 equatorial; C18 on C17 axial; hydrogen bond O19-H···O20 2.12 Å", "energy_above_the_lowest_kj_per_mol": 3.52}
{"conformer": "4", "shape": "H21-N1-C2-C3 51°; N1-C2-C3-C4 118°; C3-C4-C5-O6 5°; C16-C17-C18-O19 -179°; C17-C18-O19-H42 60°", "energy_above_the_lowest_kj_per_mol": 7.18}
{"conformer": "5", "shape": "H21-N1-C2-C3 -69°; N1-C2-C3-C4 -23°; C3-C4-C5-O6 -1°; C16-C17-C18-O19 69°; C17-C18-O19-H42 68°; N1 on C2 axial; C3 on C2 equatorial; C18 on C17 axial", "energy_above_the_lowest_kj_per_mol": 11.04}